## Calculated effects of one substituent (gas phase, 298.15 K, machine-learned potential, ±0.02 eV)

### Addition of bromine to the C=C bond with BrBr

| substituent | molecule | product | reaction enthalpy (eV) |
| --- | --- | --- | --- |
| chloromethyl | C=CC(CCl)OC=N | N=COC(CCl)C(Br)CBr | -1.232 |
| cyano | C=CC(C#N)OC=N | N#CC(OC=N)C(Br)CBr | -1.193 |
| 4-methylphenyl | C=CC(OC=N)c1ccc(C)cc1 | Cc1ccc(C(OC=N)C(Br)CBr)cc1 | -1.221 |
| ethyl | C=CC(CC)OC=N | CCC(OC=N)C(Br)CBr | -1.293 |
| 2-hydroxyethyl | C=CC(CCO)OC=N | N=COC(CCO)C(Br)CBr | -1.089 |
| formyl | C=CC(C=O)OC=N | N=COC(C=O)C(Br)CBr | -1.244 |
| 4-cyanophenyl | C=CC(OC=N)c1ccc(C#N)cc1 | N#Cc1ccc(C(OC=N)C(Br)CBr)cc1 | -1.265 |
| isopropyl | C=CC(OC=N)C(C)C | CC(C)C(OC=N)C(Br)CBr | -1.258 |
| methoxy | C=CC(OC)OC=N | COC(OC=N)C(Br)CBr | -1.267 |
| methoxymethyl | C=CC(COC)OC=N | COCC(OC=N)C(Br)CBr | -1.317 |
| phenoxy | C=CC(OC=N)Oc1ccccc1 | N=COC(Oc1ccccc1)C(Br)CBr | -1.250 |
| dihydroxyboryl | C=CC(OC=N)B(O)O | N=COC(B(O)O)C(Br)CBr | -1.298 |
| bromo | C=CC(Br)OC=N | N=COC(Br)C(Br)CBr | -1.145 |
| 4-pyridyl | C=CC(OC=N)c1ccncc1 | N=COC(c1ccncc1)C(Br)CBr | -1.278 |
| methylsulfonyl | C=CC(OC=N)S(C)(=O)=O | CS(=O)(=O)C(OC=N)C(Br)CBr | -1.125 |
| hydroxy | C=CC(O)OC=N | N=COC(O)C(Br)CBr | -1.239 |
| 4-methoxyphenyl | C=CC(OC=N)c1ccc(OC)cc1 | COc1ccc(C(OC=N)C(Br)CBr)cc1 | -1.261 |
| acetyl | C=CC(OC=N)C(C)=O | CC(=O)C(OC=N)C(Br)CBr | -1.213 |
| nitro | C=CC(OC=N)[N+](=O)[O-] | N=COC(C(Br)CBr)[N+](=O)[O-] | -1.195 |
| dimethylamino | C=CC(OC=N)N(C)C | CN(C)C(OC=N)C(Br)CBr | -1.188 |

### Bond dissociation enthalpy

| substituent | molecule | product | bond dissociation enthalpy (eV) |
| --- | --- | --- | --- |
| carboxy | O=C(O)c1cc2cccc(C3CC3)c2[nH]1 | O=C(O)c1[c]c2cccc(C3CC3)c2[nH]1 + [H] | 5.228 |
| methoxycarbonyl | COC(=O)c1cc2cccc(C3CC3)c2[nH]1 | COC(=O)c1[c]c2cccc(C3CC3)c2[nH]1 + [H] | 5.224 |
| mercapto | Sc1cc2cccc(C3CC3)c2[nH]1 | Sc1[c]c2cccc(C3CC3)c2[nH]1 + [H] | 5.215 |
| ethyl | CCc1cc2cccc(C3CC3)c2[nH]1 | CCc1[c]c2cccc(C3CC3)c2[nH]1 + [H] | 5.182 |
| carbamoyl | NC(=O)c1cc2cccc(C3CC3)c2[nH]1 | NC(=O)c1[c]c2cccc(C3CC3)c2[nH]1 + [H] | 5.157 |
| trifluoromethyl | FC(F)(F)c1cc2cccc(C3CC3)c2[nH]1 | FC(F)(F)c1[c]c2cccc(C3CC3)c2[nH]1 + [H] | 5.229 |
| nitro | O=[N+]([O-])c1cc2cccc(C3CC3)c2[nH]1 | O=[N+]([O-])c1[c]c2cccc(C3CC3)c2[nH]1 + [H] | 5.281 |
| ethynyl | C#Cc1cc2cccc(C3CC3)c2[nH]1 | C#Cc1[c]c2cccc(C3CC3)c2[nH]1 + [H] | 5.221 |
| bromo | Brc1cc2cccc(C3CC3)c2[nH]1 | Brc1[c]c2cccc(C3CC3)c2[nH]1 + [H] | 5.241 |
| isopropyl | CC(C)c1cc2cccc(C3CC3)c2[nH]1 | CC(C)c1[c]c2cccc(C3CC3)c2[nH]1 + [H] | 5.176 |
| amino | Nc1cc2cccc(C3CC3)c2[nH]1 | Nc1[c]c2cccc(C3CC3)c2[nH]1 + [H] | 5.205 |
| dimethylamino | CN(C)c1cc2cccc(C3CC3)c2[nH]1 | CN(C)c1[c]c2cccc(C3CC3)c2[nH]1 + [H] | 5.194 |
| formyl | O=Cc1cc2cccc(C3CC3)c2[nH]1 | O=Cc1[c]c2cccc(C3CC3)c2[nH]1 + [H] | 5.204 |
| cyano | N#Cc1cc2cccc(C3CC3)c2[nH]1 | N#Cc1[c]c2cccc(C3CC3)c2[nH]1 + [H] | 5.238 |
| chloro | Clc1cc2cccc(C3CC3)c2[nH]1 | Clc1[c]c2cccc(C3CC3)c2[nH]1 + [H] | 5.248 |
| H | c1cc(C2CC2)c2[nH]ccc2c1 | [c]1c[nH]c2c(C3CC3)cccc12 + [H] | 5.192 |
| acetamido | CC(=O)Nc1cc2cccc(C3CC3)c2[nH]1 | CC(=O)Nc1[c]c2cccc(C3CC3)c2[nH]1 + [H] | 5.214 |
| methylthio | CSc1cc2cccc(C3CC3)c2[nH]1 | CSc1[c]c2cccc(C3CC3)c2[nH]1 + [H] | 5.207 |
| phenyl | c1ccc(-c2cc3cccc(C4CC4)c3[nH]2)cc1 | [c]1c(-c2ccccc2)[nH]c2c(C3CC3)cccc12 + [H] | 5.176 |
| acetoxy | CC(=O)Oc1cc2cccc(C3CC3)c2[nH]1 | CC(=O)Oc1[c]c2cccc(C3CC3)c2[nH]1 + [H] | 5.246 |

| substituent | molecule | product | bond dissociation enthalpy (eV) |
| --- | --- | --- | --- |
| carbamoyl | N#Cc1ccc(CCC(N)=O)cc1 | [CH2]c1ccc(C#N)cc1 + [CH2]C(N)=O | 3.243 |
| H | CCc1ccc(C#N)cc1 | [CH3] + [CH2]c1ccc(C#N)cc1 | 3.345 |
| ethynyl | C#CCCc1ccc(C#N)cc1 | C#C[CH2] + [CH2]c1ccc(C#N)cc1 | 2.859 |
| methoxymethyl | COCCCc1ccc(C#N)cc1 | [CH2]COC + [CH2]c1ccc(C#N)cc1 | 3.418 |
| 4-cyanophenyl | N#Cc1ccc(CCc2ccc(C#N)cc2)cc1 | [CH2]c1ccc(C#N)cc1 + [CH2]c1ccc(C#N)cc1 | 2.817 |
| amino | N#Cc1ccc(CCN)cc1 | [CH2]c1ccc(C#N)cc1 + [CH2]N | 3.057 |
| isopropyl | CC(C)CCc1ccc(C#N)cc1 | [CH2]C(C)C + [CH2]c1ccc(C#N)cc1 | 3.335 |
| dimethylamino | CN(C)CCc1ccc(C#N)cc1 | [CH2]N(C)C + [CH2]c1ccc(C#N)cc1 | 2.971 |
| methoxycarbonyl | COC(=O)CCc1ccc(C#N)cc1 | [CH2]C(=O)OC + [CH2]c1ccc(C#N)cc1 | 3.211 |
| propynyl | CC#CCCc1ccc(C#N)cc1 | [CH2]C#CC + [CH2]c1ccc(C#N)cc1 | 2.855 |